Isomers (calculated, gas phase, 298.15 K)

**C9H12F2 (±0.2 kcal/mol)**

| isomer | relative enthalpy (kcal/mol) |
| --- | --- |
| C=C(/C=C\C(F)F)C1CCC1 | 3.3 |
| C=C(/C=C/C(F)F)C1CCC1 | 0.0 |

**C6H7FN2O3 (±0.5 kcal/mol)**

| isomer | relative enthalpy (kcal/mol) |
| --- | --- |
| CO/C=C/COc1nonc1F | 134.9 |
| CC(=O)N[C@H]1C(=O)NC(=O)[C@@H]1F | 11.4 |
| NC(=O)[C@H]1C(=O)NC(=O)[C@@H]1CF | 0.0 |

**C10H18N2OS (±0.2 kcal/mol)**

| isomer | relative enthalpy (kcal/mol) |
| --- | --- |
| O/N=C/[C@H]1NCC[C@H]2CCCCS[C@H]21 | 0.0 |
| O/N=C/[C@H]1NCC[C@@H]2CCCCS[C@@H]21 | 1.7 |
| O/N=C/[C@H]1NCC[C@H]2CCCCS[C@@H]21 | 0.6 |
| O/N=C/[C@H]1NCC[C@@H]2CCCCS[C@H]21 | 1.7 |

**C13H20N2O4S2 (±0.3 kcal/mol)**

| isomer | relative enthalpy (kcal/mol) |
| --- | --- |
| COC(=O)[C@H]1C[C@]2(C(N)=O)CC[C@]2(/C=N/O)S[C@@]1(C)SC | 0.0 |
| COC(=O)[C@H]1C[C@]2(C(N)=O)CC[C@]2(/C=N\O)S[C@]1(C)SC | 1.1 |
| COC(=O)[C@H]1C[C@@]2(C(N)=O)CC[C@]2(/C=N/O)S[C@@]1(C)SC | 13.5 |
| COC(=O)[C@H]1C[C@]2(C(N)=O)CC[C@@]2(/C=N/O)S[C@@]1(C)SC | 18.5 |

**C14H15NO2 (±0.7 kcal/mol)**

| isomer | relative enthalpy (kcal/mol) |
| --- | --- |
| OC(O)(CCc1ccccc1)c1ccncc1 | 7.7 |
| CO[C@](O)(Cc1ccccc1)c1ccncc1 | 18.0 |
| C=C(C)[C@H](O)CC(=O)Cc1ccc(C#N)cc1 | 27.9 |
| Nc1ccc(CC(O)(O)c2ccccc2)cc1 | 0.1 |
| O[C@@H](Cc1ccccc1)[C@H](O)c1ccncc1 | 14.3 |
| CC(=O)O[C@H](Cc1ccc(C#N)cc1)C1CC1 | 23.2 |
| COc1ccc([C@H](O)Cc2ccncc2)cc1 | 24.3 |
| N#Cc1ccc(CC(=O)C[C@H](O)C2CC2)cc1 | 35.9 |
| Cc1ccc(C(O)(O)Cc2ccncc2)cc1 | 5.0 |
| CC(C)[C@H](O)/C=C/C(=O)c1ccc(C#N)cc1 | 28.4 |
| Cc1ccc(CC(O)(O)c2ccncc2)cc1 | 4.9 |
| Nc1ccc(C(O)(O)Cc2ccccc2)cc1 | 0.0 |

**C5H8N2O2 (±0.19 kcal/mol)**

| isomer | relative enthalpy (kcal/mol) |
| --- | --- |
| NN[C@@H]1[C@@H](C=O)[C@H]1C=O | 3.0 |
| NNC1[C@H](C=O)[C@H]1C=O | 0.0 |
| NN[C@H]1[C@@H](C=O)[C@H]1C=O | 4.2 |

**C4H9FNOP (±0.18 kcal/mol)**

| isomer | relative enthalpy (kcal/mol) |
| --- | --- |
| CP(C)C/C(F)=N/O | 0.2 |
| CP(C)C/C(F)=N\O | 0.0 |

**C8H14O3 (±0.2 kcal/mol)**

| isomer | relative enthalpy (kcal/mol) |
| --- | --- |
| COC(=O)[C@@H]1CC[C@H](O)CC1 | 0.5 |
| COC(=O)[C@@H]1CC[C@@H](O)CC1 | 0.0 |